Reaction thermochemistry, computed (gas phase, 298.15 K, ±4 kJ/mol)

{"reaction": "O=CCC(=O)c1cccc(CO)c1 + C#N → N#CC(O)CC(=O)c1cccc(CO)c1", "type": "addition of hydrogen cyanide to the carbonyl group", "heat_of_reaction_kj_per_mol": -67.4, "delta_g_kj_per_mol": -17.0}
{"reaction": "O=CCC(=O)c1cccc(CO)c1 + C → CO + Cc1cccc(C(=O)CC=O)c1", "type": "exchange of groups with methane", "heat_of_reaction_kj_per_mol": 18.5, "delta_g_kj_per_mol": 8.1}
{"reaction": "O=CCC(=O)c1cccc(CO)c1 + O → O=C(CC(O)O)c1cccc(CO)c1", "type": "hydration of the carbonyl group", "heat_of_reaction_kj_per_mol": -41.1, "delta_g_kj_per_mol": 10.2}
{"reaction": "O=CCC(=O)c1cccc(CO)c1 + CO → COC(O)(CC=O)c1cccc(CO)c1", "type": "addition of methanol to the carbonyl group", "heat_of_reaction_kj_per_mol": -43.3, "delta_g_kj_per_mol": 13.1}
{"reaction": "O=CCC(=O)c1cccc(Cc2ccccc2)c1 + C → Cc1cccc(C(=O)CC=O)c1 + Cc1ccccc1", "type": "exchange of groups with methane", "heat_of_reaction_kj_per_mol": 12.9, "delta_g_kj_per_mol": -4.8}
{"reaction": "O=CCC(=O)c1cccc(Cc2ccccc2)c1 + CN → CN=CCC(=O)c1cccc(Cc2ccccc2)c1 + O", "type": "imine formation with methylamine", "heat_of_reaction_kj_per_mol": -25.1, "delta_g_kj_per_mol": -17.9}
{"reaction": "O=CCC(=O)c1cccc(Cc2ccccc2)c1 + O[N+](=O)[O-] → O=CCC(=O)c1ccc([N+](=O)[O-])c(Cc2ccccc2)c1 + O", "type": "nitration of the aromatic ring with nitric acid", "heat_of_reaction_kj_per_mol": -112.5, "delta_g_kj_per_mol": -105.5}
{"reaction": "O=CCC(=O)c1cccc(Cc2ccccc2)c1 + C#N → N#CC(O)(CC=O)c1cccc(Cc2ccccc2)c1", "type": "addition of hydrogen cyanide to the carbonyl group", "heat_of_reaction_kj_per_mol": -40.7, "delta_g_kj_per_mol": 9.4}
{"reaction": "O=CCC(=O)c1cccc(Cl)c1 + C#N → N#CC(O)CC(=O)c1cccc(Cl)c1", "type": "addition of hydrogen cyanide to the carbonyl group", "heat_of_reaction_kj_per_mol": -66.2, "delta_g_kj_per_mol": -16.0}
{"reaction": "O=CCC(=O)c1cccc(Cl)c1 + ClCl → O=CCC(=O)c1cc(Cl)ccc1Cl + Cl", "type": "chlorination of the aromatic ring", "heat_of_reaction_kj_per_mol": -103.8, "delta_g_kj_per_mol": -101.1}
{"reaction": "O=CCC(=O)c1cccc(Cl)c1 + C → Cc1cccc(Cl)c1 + O=CCC=O", "type": "exchange of groups with methane", "heat_of_reaction_kj_per_mol": 43.2, "delta_g_kj_per_mol": 28.1}
{"reaction": "O=CCC(=O)c1cccc(Cl)c1 + O → O=C(CC(O)O)c1cccc(Cl)c1", "type": "hydration of the carbonyl group", "heat_of_reaction_kj_per_mol": -41.7, "delta_g_kj_per_mol": 9.3}
{"reaction": "O=CCC(=O)c1cccc(O)c1 + O[N+](=O)[O-] → O=CCC(=O)c1ccc([N+](=O)[O-])c(O)c1 + O", "type": "nitration of the aromatic ring with nitric acid", "heat_of_reaction_kj_per_mol": -130.3, "delta_g_kj_per_mol": -122.0}
{"reaction": "O=CCC(=O)c1cccc(O)c1 + ClCl → O=CCC(=O)c1cccc(O)c1Cl + Cl", "type": "chlorination of the aromatic ring", "heat_of_reaction_kj_per_mol": -109.3, "delta_g_kj_per_mol": -105.5}
{"reaction": "O=CCC(=O)c1cccc(O)c1 + CO → COC(O)(CC=O)c1cccc(O)c1", "type": "addition of methanol to the carbonyl group", "heat_of_reaction_kj_per_mol": -43.8, "delta_g_kj_per_mol": 12.6}
{"reaction": "O=CCC(=O)c1cccc(O)c1 + NO → O=C(CC=NO)c1cccc(O)c1 + O", "type": "oxime formation", "heat_of_reaction_kj_per_mol": -60.9, "delta_g_kj_per_mol": -54.0}
{"reaction": "O=CCC(=O)c1cccc([N+](=O)[O-])c1 + ClCl → O=CCC(=O)c1cc(Cl)cc([N+](=O)[O-])c1 + Cl", "type": "chlorination of the aromatic ring", "heat_of_reaction_kj_per_mol": -113.7, "delta_g_kj_per_mol": -111.5}
{"reaction": "O=CCC(=O)c1cccc([N+](=O)[O-])c1 + O[N+](=O)[O-] → O=CCC(=O)c1ccc([N+](=O)[O-])c([N+](=O)[O-])c1 + O", "type": "nitration of the aromatic ring with nitric acid", "heat_of_reaction_kj_per_mol": -74.9, "delta_g_kj_per_mol": -68.5}
{"reaction": "O=CCC(=O)c1cccc([N+](=O)[O-])c1 + [H][H] → O=CCC(O)c1cccc([N+](=O)[O-])c1", "type": "hydrogenation of the C=O bond", "heat_of_reaction_kj_per_mol": -73.7, "delta_g_kj_per_mol": -35.4}
{"reaction": "O=CCC(=O)c1cccc([N+](=O)[O-])c1 + C → Cc1cccc([N+](=O)[O-])c1 + O=CCC=O", "type": "exchange of groups with methane", "heat_of_reaction_kj_per_mol": 38.2, "delta_g_kj_per_mol": 22.8}
{"reaction": "O=Cc1cccc(C(=O)CC2CC2)c1 + C#N → N#CC(O)(CC1CC1)c1cccc(C=O)c1", "type": "addition of hydrogen cyanide to the carbonyl group", "heat_of_reaction_kj_per_mol": -39.6, "delta_g_kj_per_mol": 8.6}
{"reaction": "O=Cc1cccc(C(=O)CC2CC2)c1 + CO → COC(O)(CC1CC1)c1cccc(C=O)c1", "type": "addition of methanol to the carbonyl group", "heat_of_reaction_kj_per_mol": -40.4, "delta_g_kj_per_mol": 15.4}
{"reaction": "O=Cc1cccc(C(=O)CC2CC2)c1 + NO → O=Cc1cccc(C(CC2CC2)=NO)c1 + O", "type": "oxime formation", "heat_of_reaction_kj_per_mol": -43.8, "delta_g_kj_per_mol": -36.3}
{"reaction": "O=Cc1cccc(C(=O)CC2CC2)c1 + CN → CN=Cc1cccc(C(=O)CC2CC2)c1 + O", "type": "imine formation with methylamine", "heat_of_reaction_kj_per_mol": -24.5, "delta_g_kj_per_mol": -19.5}
{"reaction": "O=Cc1cccc(C(=O)CF)c1 + O[N+](=O)[O-] → O=Cc1cccc(C(=O)CF)c1[N+](=O)[O-] + O", "type": "nitration of the aromatic ring with nitric acid", "heat_of_reaction_kj_per_mol": -90.4, "delta_g_kj_per_mol": -81.5}
{"reaction": "O=Cc1cccc(C(=O)CF)c1 + C#N → N#CC(O)c1cccc(C(=O)CF)c1", "type": "addition of hydrogen cyanide to the carbonyl group", "heat_of_reaction_kj_per_mol": -37.3, "delta_g_kj_per_mol": 8.9}
{"reaction": "O=Cc1cccc(C(=O)CF)c1 + ClCl → O=Cc1cc(Cl)cc(C(=O)CF)c1 + Cl", "type": "chlorination of the aromatic ring", "heat_of_reaction_kj_per_mol": -117.3, "delta_g_kj_per_mol": -115.2}
{"reaction": "O=Cc1cccc(C(=O)CF)c1 + O[N+](=O)[O-] → O=Cc1cc(C(=O)CF)cc([N+](=O)[O-])c1 + O", "type": "nitration of the aromatic ring with nitric acid", "heat_of_reaction_kj_per_mol": -115.0, "delta_g_kj_per_mol": -109.1}
{"reaction": "O=Cc1cccc(C(=O)CS)c1 + ClCl → O=Cc1cc(Cl)cc(C(=O)CS)c1 + Cl", "type": "chlorination of the aromatic ring", "heat_of_reaction_kj_per_mol": -117.9, "delta_g_kj_per_mol": -115.8}
{"reaction": "O=Cc1cccc(C(=O)CS)c1 + NO → O=Cc1cccc(C(CS)=NO)c1 + O", "type": "oxime formation", "heat_of_reaction_kj_per_mol": -47.4, "delta_g_kj_per_mol": -40.0}
{"reaction": "O=Cc1cccc(C(=O)CS)c1 + O → O=Cc1cccc(C(O)(O)CS)c1", "type": "hydration of the carbonyl group", "heat_of_reaction_kj_per_mol": -32.1, "delta_g_kj_per_mol": 18.6}
{"reaction": "O=Cc1cccc(C(=O)CS)c1 + OO → O=C(O)c1cccc(C(=O)CS)c1 + O", "type": "oxidation of the C(=O)-H group with hydrogen peroxide", "heat_of_reaction_kj_per_mol": -365.7, "delta_g_kj_per_mol": -359.6}
{"reaction": "O=Cc1cccc(C(=O)C[N+](=O)[O-])c1 + [H][H] → O=Cc1cccc(C(O)C[N+](=O)[O-])c1", "type": "hydrogenation of the C=O bond", "heat_of_reaction_kj_per_mol": -77.3, "delta_g_kj_per_mol": -39.1}
{"reaction": "O=Cc1cccc(C(=O)C[N+](=O)[O-])c1 + NO → O=Cc1cccc(C(C[N+](=O)[O-])=NO)c1 + O", "type": "oxime formation", "heat_of_reaction_kj_per_mol": -48.6, "delta_g_kj_per_mol": -41.4}
{"reaction": "O=Cc1cccc(C(=O)C[N+](=O)[O-])c1 + CN → CN=Cc1cccc(C(=O)C[N+](=O)[O-])c1 + O", "type": "imine formation with methylamine", "heat_of_reaction_kj_per_mol": -24.2, "delta_g_kj_per_mol": -18.4}
{"reaction": "O=Cc1cccc(C(=O)C[N+](=O)[O-])c1 + 3 [H][H] → NCC(=O)c1cccc(C=O)c1 + 2 O", "type": "reduction of the nitro group with hydrogen", "heat_of_reaction_kj_per_mol": -455.3, "delta_g_kj_per_mol": -443.1}
{"reaction": "C#CCNC(=O)c1cccc(C#N)c1 + O[N+](=O)[O-] → C#CCNC(=O)c1cc(C#N)cc([N+](=O)[O-])c1 + O", "type": "nitration of the aromatic ring with nitric acid", "heat_of_reaction_kj_per_mol": -113.0, "delta_g_kj_per_mol": -106.7}
{"reaction": "C#CCNC(=O)c1cccc(C#N)c1 + C → C#CCNC=O + Cc1cccc(C#N)c1", "type": "exchange of groups with methane", "heat_of_reaction_kj_per_mol": 31.0, "delta_g_kj_per_mol": 17.8}
{"reaction": "C#CCNC(=O)c1cccc(C#N)c1 + ClCl → C#CCNC(=O)c1cc(Cl)cc(C#N)c1 + Cl", "type": "chlorination of the aromatic ring", "heat_of_reaction_kj_per_mol": -115.8, "delta_g_kj_per_mol": -113.2}
{"reaction": "C#CCNC(=O)c1cccc(C#N)c1 + C → C#CCNC(=O)c1cccc(C)c1 + C#N", "type": "exchange of groups with methane", "heat_of_reaction_kj_per_mol": 32.8, "delta_g_kj_per_mol": 28.6}
{"reaction": "C#CCNC(=O)c1cccc(C(=O)O)c1 + O[N+](=O)[O-] → C#CCNC(=O)c1cccc(C(=O)O)c1[N+](=O)[O-] + O", "type": "nitration of the aromatic ring with nitric acid", "heat_of_reaction_kj_per_mol": -81.4, "delta_g_kj_per_mol": -72.2}
{"reaction": "C#CCNC(=O)c1cccc(C(=O)O)c1 + C → C#CCNC=O + Cc1cccc(C(=O)O)c1", "type": "exchange of groups with methane", "heat_of_reaction_kj_per_mol": 35.2, "delta_g_kj_per_mol": 21.8}
{"reaction": "C#CCNC(=O)c1cccc(C(=O)O)c1 + O[N+](=O)[O-] → C#CCNC(=O)c1cc(C(=O)O)ccc1[N+](=O)[O-] + O", "type": "nitration of the aromatic ring with nitric acid", "heat_of_reaction_kj_per_mol": -96.7, "delta_g_kj_per_mol": -89.2}
{"reaction": "C#CCNC(=O)c1cccc(C(=O)O)c1 + O → C#CCN + O=C(O)c1cccc(C(=O)O)c1", "type": "hydrolysis of the C(=O)-N bond", "heat_of_reaction_kj_per_mol": 18.7, "delta_g_kj_per_mol": 15.7}
{"reaction": "C#CCNC(=O)c1cccc(C(C)(C)C)c1 + ClCl → C#CCNC(=O)c1cc(C(C)(C)C)ccc1Cl + Cl", "type": "chlorination of the aromatic ring", "heat_of_reaction_kj_per_mol": -113.9, "delta_g_kj_per_mol": -110.8}
{"reaction": "C#CCNC(=O)c1cccc(C(C)(C)C)c1 + O[N+](=O)[O-] → C#CCNC(=O)c1cc(C(C)(C)C)ccc1[N+](=O)[O-] + O", "type": "nitration of the aromatic ring with nitric acid", "heat_of_reaction_kj_per_mol": -106.2, "delta_g_kj_per_mol": -99.3}
{"reaction": "C#CCNC(=O)c1cccc(C(C)(C)C)c1 + C → C#CC + CNC(=O)c1cccc(C(C)(C)C)c1", "type": "exchange of groups with methane", "heat_of_reaction_kj_per_mol": 4.7, "delta_g_kj_per_mol": -2.2}
{"reaction": "C#CCNC(=O)c1cccc(C(C)(C)C)c1 + O → C#CCN + CC(C)(C)c1cccc(C(=O)O)c1", "type": "hydrolysis of the C(=O)-N bond", "heat_of_reaction_kj_per_mol": 16.6, "delta_g_kj_per_mol": 11.2}